# Computed heats of reaction (gas phase, 298.15 K, from a machine-learned potential, ±0.9 kcal/mol)

reaction: type; ΔH (kcal/mol); ΔG (kcal/mol)
O=C(NC(F)Cc1ccccc1)c1ccccc1 + nitric acid (O[N+](=O)[O-]) = O=C(NC(F)Cc1ccc([N+](=O)[O-])cc1)c1ccccc1 + water (O): nitration of the aromatic ring with nitric acid; -28.8; -27.0
O=C(NC(F)F)c1ccccc1 + nitric acid (O[N+](=O)[O-]) = O=C(NC(F)F)c1cccc([N+](=O)[O-])c1 + water (O): nitration of the aromatic ring with nitric acid; -28.9; -27.4
O=C(NC(F)S)c1ccccc1 + chlorine (ClCl) = O=C(NC(F)(S)Cl)c1ccccc1 + hydrogen chloride (Cl): chlorination of a saturated carbon; -25.2; -23.9
O=C(NC(F)[N+](=O)[O-])c1ccccc1 + nitric acid (O[N+](=O)[O-]) = O=C(NC(F)[N+](=O)[O-])c1ccc([N+](=O)[O-])cc1 + water (O): nitration of the aromatic ring with nitric acid; -28.0; -26.5